**Calculated enthalpies of homolysis of N#CCC1C=COC=C1 (gas phase, 298.15 K, machine-learned potential, ±2 kJ/mol)**

bond: radicals formed | enthalpy of homolysis (kJ/mol)
C-C: [CH2]C#N + [CH]1C=COC=C1 | 242.7
C-H: N#CC[C]1C=COC=C1 + [H] | 316.2
C-H: N#C[CH]C1C=COC=C1 + [H] | 393.0
C-H: N#CCC1[C]=COC=C1 + [H] | 475.4
C-H: N#CCC1C=[C]OC=C1 + [H] | 476.3
C-C: [C]#N + [CH2]C1C=COC=C1 | 510.3